**Reaction enthalpies from bond strengths (computed, gas phase, 298.15 K, bond dissociation enthalpies in kcal/mol, from a machine-learned potential, ±0.6 kcal/mol)**

C#Cc1ccc(CN)[nH]1 + O → C#Cc1ccc(CO)[nH]1 + N
Broken: C-N in C#Cc1ccc(CN)[nH]1 71.3, O-H in O 118.6
Formed: C-O in C#Cc1ccc(CO)[nH]1 78.7, N-H in N 107.2
ΔH = 189.9 - 185.9 = 4.0 kcal/mol

C#Cc1ccc(Cc2ccccc2)[nH]1 + Br → C#Cc1ccc(Br)[nH]1 + Cc1ccccc1
Broken: C-C in C#Cc1ccc(Cc2ccccc2)[nH]1 99.3, Br-H in Br 87.2
Formed: C-Br in C#Cc1ccc(Br)[nH]1 86.7, C-H in Cc1ccccc1 89.5
ΔH = 186.5 - 176.2 = 10.3 kcal/mol